Calculated positions (Å), molecules relaxed and distorted. Atoms in the order of the SMILES, hydrogens last

ClCPCCl

4.9 kcal/mol higher:
atom x y z
Cl1 -1.271 0.444 -2.039
C2 -1.170 -0.454 -0.544
P3 -0.581 0.500 0.853
C4 1.230 0.700 0.353
Cl5 1.992 -0.817 0.005
H6 -2.195 -0.792 -0.334
H7 -0.561 -1.350 -0.729
H8 -0.480 -0.603 1.696
H9 1.241 1.270 -0.525
H10 1.665 1.248 1.164

Relaxed:
atom x y z
Cl1 -1.226 0.488 -2.030
C2 -1.195 -0.507 -0.549
P3 -0.583 0.522 0.851
C4 1.187 0.668 0.377
Cl5 2.027 -0.864 0.004
H6 -2.212 -0.832 -0.349
H7 -0.561 -1.365 -0.748
H8 -0.425 -0.551 1.757
H9 1.259 1.298 -0.506
H10 1.729 1.142 1.192

CC/C=C\C=C\[Si](C)(C)C

Relaxed:
atom x y z
C1 3.059 -1.223 2.830
C2 1.855 -1.934 2.212
C3 0.566 -1.400 2.755
C4 -0.358 -0.683 2.094
C5 -0.300 -0.291 0.694
C6 -1.250 0.441 0.080
Si7 -1.179 0.956 -1.706
C8 -2.683 0.301 -2.602
C9 0.375 0.270 -2.483
C10 -1.174 2.822 -1.816
H11 3.048 -0.163 2.577
H12 3.042 -1.306 3.917
H13 3.994 -1.653 2.473
H14 1.890 -1.842 1.129
H15 1.917 -3.000 2.438
H16 0.388 -1.598 3.807
H17 -1.235 -0.349 2.638
H18 0.567 -0.609 0.125
H19 -2.103 0.740 0.689
H20 -2.719 -0.788 -2.567
H21 -3.602 0.679 -2.152
H22 -2.676 0.605 -3.650
H23 0.431 0.554 -3.535
H24 0.399 -0.819 -2.433
H25 1.270 0.651 -1.991
H26 -1.159 3.151 -2.857
H27 -2.061 3.247 -1.346
H28 -0.299 3.243 -1.318

12.3 kcal/mol higher:
atom x y z
C1 3.054 -1.212 2.842
C2 1.864 -1.939 2.196
C3 0.580 -1.409 2.739
C4 -0.359 -0.708 2.108
C5 -0.281 -0.296 0.696
C6 -1.277 0.466 0.070
Si7 -1.196 0.970 -1.714
C8 -2.721 0.293 -2.594
C9 0.368 0.263 -2.462
C10 -1.225 2.820 -1.787
H11 3.030 -0.170 2.596
H12 3.027 -1.298 3.900
H13 3.982 -1.630 2.488
H14 1.898 -1.818 1.143
H15 1.890 -2.986 2.445
H16 0.388 -1.620 3.786
H17 -1.250 -0.318 2.633
H18 0.526 -0.608 0.132
H19 -2.095 0.753 0.668
H20 -2.710 -0.777 -2.614
H21 -3.645 0.690 -2.149
H22 -2.677 0.579 -3.700
H23 0.436 0.555 -3.561
H24 0.409 -0.843 -2.422
H25 1.301 0.661 -1.959
H26 -1.170 3.126 -2.878
H27 -2.057 3.260 -1.348
H28 -0.266 3.266 -1.313